Calculated vibrations (isolated molecules, harmonic)

CC(C)(C)[C@@H]1CCC=C[C@H]1OC(F)(F)F, C11H17F3O:

Frequencies (harmonic, cm-1): 32, 60, 62, 86, 161, 174, 207, 233, 245, 273, 274, 303, 314, 348, 364, 390, 406, 428, 440, 484, 509, 548, 603, 629, 633, 670, 737, 742, 798, 844, 889, 902, 933, 946, 954, 960, 969, 991, 1003, 1027, 1047, 1054, 1081, 1092, 1143, 1162, 1180, 1195, 1235, 1250, 1260, 1273, 1293, 1324, 1349, 1354, 1368, 1394, 1401, 1404, 1408, 1411, 1436, 1442, 1482, 1486, 1488, 1493, 1503, 1516, 1517, 1524, 1709, 3026, 3027, 3030, 3038, 3040, 3050, 3068, 3087, 3100, 3102, 3103, 3108, 3109, 3111, 3134, 3160, 3182
Zero-point energy: 169.1 kcal/mol
Entropy at 298.15 K (vibrations below 60 cm^-1 counted as 60): 502.6 J/(mol K)
Rotational constants (GHz): 0.890, 0.440, 0.365

C[C@@H](CC(N)=O)c1cnnc(C=O)c1, C9H11N3O2:

Frequencies (harmonic, cm-1): 16, 28, 64, 114, 122, 135, 162, 179, 231, 245, 262, 285, 308, 407, 446, 457, 470, 528, 568, 586, 628, 677, 685, 749, 767, 862, 920, 924, 943, 970, 976, 1024, 1035, 1061, 1078, 1101, 1135, 1139, 1172, 1213, 1229, 1280, 1292, 1345, 1360, 1396, 1417, 1425, 1431, 1466, 1472, 1506, 1510, 1585, 1630, 1639, 1760, 1764, 2999, 3036, 3040, 3074, 3088, 3116, 3125, 3194, 3197, 3610, 3753
Zero-point energy: 123.5 kcal/mol
Entropy at 298.15 K (vibrations below 60 cm^-1 counted as 60): 489.2 J/(mol K)
Rotational constants (GHz): 1.000, 0.438, 0.415

C[S@@](=O)/C=C/C=N/Oc1ccccc1, C10H11NO2S:

Frequencies (harmonic, cm-1): 20, 31, 49, 82, 128, 142, 178, 215, 229, 237, 287, 325, 356, 407, 416, 428, 496, 510, 580, 622, 642, 691, 701, 764, 767, 804, 840, 851, 912, 951, 960, 976, 982, 999, 999, 1001, 1019, 1046, 1099, 1124, 1164, 1170, 1182, 1206, 1252, 1294, 1323, 1330, 1349, 1368, 1453, 1472, 1493, 1527, 1618, 1644, 1651, 1671, 3044, 3130, 3152, 3161, 3172, 3181, 3186, 3193, 3205, 3213, 3246
Zero-point energy: 120.0 kcal/mol
Entropy at 298.15 K (vibrations below 60 cm^-1 counted as 60): 494.4 J/(mol K)
Rotational constants (GHz): 2.428, 0.171, 0.163

C[S@@](=O)/C=C\C=N/Oc1ccccc1, C10H11NO2S:

Frequencies (harmonic, cm-1): 16, 23, 49, 73, 82, 152, 201, 218, 235, 236, 282, 327, 399, 417, 432, 505, 510, 556, 619, 621, 682, 692, 701, 733, 758, 764, 840, 876, 912, 944, 948, 955, 978, 981, 995, 998, 1017, 1045, 1081, 1098, 1128, 1170, 1181, 1233, 1262, 1322, 1331, 1333, 1350, 1388, 1455, 1473, 1492, 1527, 1605, 1643, 1648, 1668, 3047, 3153, 3158, 3162, 3184, 3191, 3203, 3204, 3212, 3231, 3246
Zero-point energy: 120.3 kcal/mol
Entropy at 298.15 K (vibrations below 60 cm^-1 counted as 60): 493.5 J/(mol K)
Rotational constants (GHz): 2.469, 0.196, 0.186

C[S@@](=O)/C=C\C=N\Oc1ccccc1, C10H11NO2S:

Frequencies (harmonic, cm-1): 19, 29, 51, 61, 133, 165, 176, 219, 235, 255, 287, 321, 344, 401, 417, 493, 510, 525, 615, 623, 654, 687, 702, 729, 746, 764, 840, 850, 911, 953, 976, 979, 982, 998, 1000, 1006, 1020, 1045, 1090, 1099, 1134, 1170, 1181, 1229, 1256, 1309, 1330, 1337, 1350, 1399, 1454, 1472, 1493, 1526, 1605, 1644, 1650, 1665, 3046, 3154, 3159, 3161, 3175, 3184, 3192, 3195, 3205, 3212, 3244
Zero-point energy: 120.1 kcal/mol
Entropy at 298.15 K (vibrations below 60 cm^-1 counted as 60): 493.2 J/(mol K)
Rotational constants (GHz): 2.343, 0.194, 0.183

CN[C@@H]1CCCC[C@@H]2[C@H](C1)[C@@H]([N+](=O)[O-])O[C@H]2C(=O)OC, C13H22N2O5:

Frequencies (harmonic, cm-1): 32, 44, 55, 64, 74, 90, 115, 132, 137, 160, 172, 198, 225, 232, 239, 278, 283, 303, 320, 325, 353, 363, 415, 430, 459, 479, 509, 542, 555, 644, 684, 708, 730, 775, 782, 793, 809, 822, 842, 880, 897, 907, 919, 935, 977, 1002, 1005, 1027, 1040, 1052, 1069, 1091, 1102, 1122, 1129, 1142, 1142, 1164, 1180, 1185, 1191, 1220, 1222, 1226, 1241, 1264, 1273, 1291, 1298, 1310, 1332, 1336, 1344, 1356, 1370, 1372, 1380, 1389, 1397, 1400, 1404, 1407, 1414, 1421, 1463, 1481, 1482, 1486, 1493, 1497, 1497, 1506, 1509, 1514, 1519, 1530, 1616, 1788, 2919, 2968, 3022, 3024, 3033, 3035, 3047, 3052, 3064, 3066, 3067, 3069, 3076, 3081, 3087, 3099, 3111, 3126, 3142, 3150, 3184, 3532
Zero-point energy: 226.3 kcal/mol
Entropy at 298.15 K (vibrations below 60 cm^-1 counted as 60): 598.4 J/(mol K)
Rotational constants (GHz): 0.555, 0.248, 0.198